## Electron affinities of radicals, computed (isolated molecules, 298.15 K, ±2 kJ/mol)

radical: anion; electron affinity (kJ/mol)
CC(C)CC(=O)[CH]O: CC(C)CC(=O)[CH-]O; 143.4
CC(C)[CH]C(=O)CO: CC(C)[CH-]C(=O)CO; 204.0
C#Cc1cc(C)cc([NH])n1: C#Cc1cc(C)cc([NH-])n1; 213.3
CC(C)CC(=O)C[O]: CC(C)CC(=O)C[O-]; 226.7
C[N]C(=O)NCC(F)(F)F: C[N-]C(=O)NCC(F)(F)F; 260.2
CNC(=O)[N]CC(F)(F)F: CNC(=O)[N-]CC(F)(F)F; 277.2
[C]#Cc1cc(C)cc(N)n1: [C-]#Cc1cc(C)cc(N)n1; 309.1